# Computed interaction energies (isolated molecules, molecules kept rigid in the shapes that they have in contact, zero with the same shapes far apart, machine-learned potential, ±0.1 kcal/mol)

## [SiH3]CCCBr and formaldehyde (C=O), Br···C

distance (Å)  interaction energy (kcal/mol)
3.38          -1.7
3.58          -3.3
3.78          -3.6
3.98          -3.4
4.18          -3.0
4.48          -2.4
4.78          -1.8
5.28          -1.2
5.78          -0.8
6.78          -0.4
7.78          -0.2
9.78          -0.1

## ethylene oxide (C1CO1) and glyoxal (O=CC=O), O···C

distance (Å)  interaction energy (kcal/mol)
2.25          -2.5
2.45          -5.5
2.65          -6.2
2.85          -5.8
3.05          -5.0
3.35          -3.8
3.65          -2.7
4.15          -1.6
4.65          -0.9
5.65          -0.4
6.65          -0.2
8.65          0.0

## CO/C=C/CF and hydrogen sulfide (S), C···S

distance (Å)  interaction energy (kcal/mol)
3.15          -2.1
3.35          -3.4
3.55          -3.8
3.75          -3.6
3.95          -3.2
4.25          -2.5
4.55          -1.9
5.05          -1.2
5.55          -0.8
6.55          -0.3
7.55          -0.2
9.55          -0.1

## CS/C(C)=N/O and acetaldehyde (CC=O), H···O

distance (Å)  interaction energy (kcal/mol)
1.46          -1.9
1.66          -7.0
1.86          -8.0
2.06          -7.5
2.26          -6.4
2.56          -4.7
2.86          -3.4
3.36          -1.9
3.86          -1.1
4.86          -0.5
5.86          -0.2
7.86          -0.1

## formate (O=C[O-]) and fluoroform (FC(F)F), O···H

distance (Å)  interaction energy (kcal/mol)
1.64          -13.4
1.84          -16.9
2.04          -17.7
2.24          -17.2
2.44          -16.2
2.74          -14.2
3.04          -12.3
3.54          -9.6
4.04          -7.5
5.04          -4.9
6.04          -3.3
8.04          -1.8

## CO[SiH2]OCF and formamide (NC=O), O···H

distance (Å)  interaction energy (kcal/mol)
1.62          -2.1
1.82          -6.0
2.02          -6.8
2.22          -6.4
2.42          -5.5
2.72          -4.2
3.02          -3.1
3.52          -1.8
4.02          -1.2
5.02          -0.5
6.02          -0.3
8.02          -0.1